Computed positions (Å), a relaxed molecule. Atoms in the order of the SMILES, hydrogens last

NC(=O)/C=C\[C@@H](O)CCl

Double bonds: C2=O3, C4=C5

Angles: N1–C2–O3 121°, N1–C2–C4 115°, O3–C2–C4 124°, C2–C4–C5 124°, C4–C5–C6 126°, C5–C6–O7 112°, C5–C6–C8 111°, O7–C6–C8 105°, C6–C8–Cl9 111°

C6 [C@@H]: H14, O7, C8 clockwise seen from C5
C4=C5 Z: C2 and C6 on the same side

atom x y z
N1 -0.202 -2.651 1.742
C2 0.136 -1.688 0.852
O3 1.288 -1.566 0.451
C4 -0.990 -0.834 0.404
C5 -0.834 0.338 -0.222
C6 0.486 0.977 -0.584
O7 1.168 0.249 -1.585
C8 0.291 2.362 -1.166
Cl9 -0.496 3.435 0.021
H10 0.530 -3.225 2.119
H11 -1.117 -2.696 2.145
H12 -1.990 -1.193 0.611
H13 -1.731 0.880 -0.500
H14 1.100 1.056 0.318
H15 1.449 -0.565 -1.139
H16 1.251 2.797 -1.419
H17 -0.341 2.325 -2.049